# Isomers, calculated (gas phase, 298.15 K, ±0.012 eV)

## C12H24O3S

isomer	relative enthalpy (eV)
CC(C)(C)[C@H]1CCCO[C@@H](S(C)(=O)=O)CC1	0.000
CC(C)(C)[C@H]1CCCO[C@H](S(C)(=O)=O)CC1	0.024

## C15H12N4O2

isomer	relative enthalpy (eV)
C=Cc1cccc2ncc3nc(/C=N\O)nc(OC)c3c12	0.000
C=Cc1cccc2ncc3nc(/C=N/O)nc(OC)c3c12	0.019